## Conformers (computed, gas phase, atoms numbered as in the SMILES, hydrogens last, machine-learned potential, ±0.1 kcal/mol)

### NC(=O)c1cccc([C@H](O)c2cnns2)c1C=O

{"conformer": "1", "shape": "H19-N1-C2-O3 6°; N1-C2-C4-C5 -35°; C7-C8-C9-O10 -113°; C8-C9-O10-H25 -61°; C8-C9-C11-C12 -30°; hydrogen bond O10-H···O18 1.84 Å", "energy_above_the_lowest_kcal_per_mol": 0.00}
{"conformer": "2", "shape": "H19-N1-C2-O3 163°; N1-C2-C4-C5 -34°; C7-C8-C9-O10 -112°; C8-C9-O10-H25 -62°; C8-C9-C11-C12 147°; hydrogen bond O10-H···O18 1.84 Å", "energy_above_the_lowest_kcal_per_mol": 0.17}
{"conformer": "3", "shape": "H19-N1-C2-O3 -168°; N1-C2-C4-C5 51°; C7-C8-C9-O10 -113°; C8-C9-O10-H25 -66°; C8-C9-C11-C12 152°; hydrogen bond O10-H···O18 1.83 Å", "energy_above_the_lowest_kcal_per_mol": 1.61}

### C[S@](=O)NC(=O)NCF

{"conformer": "1", "shape": "C1-S2-N4-C5 -176°; S2-N4-C5-O6 145°; N4-C5-N7-C8 173°; C5-N7-C8-F9 -93°; hydrogen bond N7-H···O3 2.12 Å", "energy_above_the_lowest_kcal_per_mol": 0.00}
{"conformer": "2", "shape": "C1-S2-N4-C5 -85°; S2-N4-C5-O6 22°; N4-C5-N7-C8 -165°; C5-N7-C8-F9 84°", "energy_above_the_lowest_kcal_per_mol": 0.78}
{"conformer": "3", "shape": "C1-S2-N4-C5 -73°; S2-N4-C5-O6 3°; N4-C5-N7-C8 3°; C5-N7-C8-F9 -73°", "energy_above_the_lowest_kcal_per_mol": 1.14}
{"conformer": "4", "shape": "C1-S2-N4-C5 -85°; S2-N4-C5-O6 22°; N4-C5-N7-C8 172°; C5-N7-C8-F9 -86°", "energy_above_the_lowest_kcal_per_mol": 1.17}
{"conformer": "5", "shape": "C1-S2-N4-C5 -82°; S2-N4-C5-O6 16°; N4-C5-N7-C8 -1°; C5-N7-C8-F9 72°", "energy_above_the_lowest_kcal_per_mol": 1.25}

16
C[S@](=O)NC(=O)NCF conformer 1, 0.00 kcal/mol
C 1.29 2.31 1.45
S 0.92 1.30 0.02
O -0.17 1.97 -0.70
N 0.18 0.06 0.96
C -0.26 -1.11 0.33
O -0.21 -2.18 0.89
N -0.81 -0.90 -0.90
C -1.18 -1.98 -1.73
F -0.15 -2.34 -2.58
H 1.72 3.23 1.06
H 2.02 1.80 2.08
H 0.36 2.50 1.97
H 0.64 -0.15 1.84
H -0.91 0.05 -1.23
H -2.03 -1.70 -2.35
H -1.40 -2.85 -1.10

16
C[S@](=O)NC(=O)NCF conformer 2, 0.78 kcal/mol
C 0.83 -2.26 1.34
S 0.26 -2.24 -0.36
O 1.31 -2.88 -1.17
N 0.54 -0.56 -0.62
C -0.45 0.32 -0.24
O -1.29 0.02 0.58
N -0.41 1.55 -0.87
C -1.16 2.63 -0.35
F -0.48 3.27 0.68
H 1.87 -1.95 1.34
H 0.73 -3.29 1.69
H 0.20 -1.59 1.91
H 1.04 -0.42 -1.49
H 0.43 1.79 -1.37
H -1.34 3.37 -1.12
H -2.09 2.23 0.06

16
C[S@](=O)NC(=O)NCF conformer 3, 1.14 kcal/mol
C 1.64 -1.73 1.11
S 0.03 -2.09 0.41
O 0.29 -2.87 -0.81
N -0.33 -0.53 -0.20
C -0.66 0.48 0.68
O -0.66 0.32 1.88
N -1.01 1.67 0.09
C -1.11 1.87 -1.30
F 0.15 1.92 -1.91
H 2.29 -1.39 0.30
H 2.02 -2.66 1.52
H 1.52 -0.98 1.88
H 0.11 -0.32 -1.09
H -1.04 2.45 0.72
H -1.64 1.05 -1.78
H -1.60 2.82 -1.50

16
C[S@](=O)NC(=O)NCF conformer 4, 1.17 kcal/mol
C 1.56 -1.90 -1.36
S 0.90 -2.03 0.29
O 0.18 -3.30 0.37
N -0.37 -0.88 0.07
C -0.08 0.46 0.24
O 1.05 0.87 0.15
N -1.18 1.27 0.43
C -1.00 2.63 0.79
F -0.87 2.77 2.17
H 0.78 -2.18 -2.06
H 2.40 -2.60 -1.41
H 1.91 -0.88 -1.51
H -1.25 -1.27 0.38
H -2.07 0.84 0.64
H -0.08 2.99 0.33
H -1.86 3.21 0.49

### NN/C(=N/O)N1C[C@H](NC(=O)n2cccn2)CN1

{"conformer": "1", "shape": "H19-N1-N2-C3 -83°; N1-N2-C3-N4 19°; C3-N4-O5-H22 174°; N2-C3-N6-C7 -124°; C7-C8-N9-C10 -65°; hydrogen bond N18-H···O11 2.25 Å", "energy_above_the_lowest_kcal_per_mol": 0.00}
{"conformer": "2", "shape": "H19-N1-N2-C3 82°; N1-N2-C3-N4 -13°; C3-N4-O5-H22 174°; N2-C3-N6-C7 -140°; C7-C8-N9-C10 173°", "energy_above_the_lowest_kcal_per_mol": 1.01}
{"conformer": "3", "shape": "H19-N1-N2-C3 83°; N1-N2-C3-N4 -19°; C3-N4-O5-H22 -177°; N2-C3-N6-C7 125°; C7-C8-N9-C10 155°", "energy_above_the_lowest_kcal_per_mol": 1.54}
{"conformer": "4", "shape": "H19-N1-N2-C3 90°; N1-N2-C3-N4 -3°; C3-N4-O5-H22 -22°; N2-C3-N6-C7 59°; C7-C8-N9-C10 172°", "energy_above_the_lowest_kcal_per_mol": 4.74}
{"conformer": "5", "shape": "H19-N1-N2-C3 -29°; N1-N2-C3-N4 -23°; C3-N4-O5-H22 -179°; N2-C3-N6-C7 154°; C7-C8-N9-C10 172°", "energy_above_the_lowest_kcal_per_mol": 5.17}

### C#CCC[C@H](CC#N)N=O

{"conformer": "1", "shape": "C2-C3-C4-C5 -54°; C3-C4-C5-C6 -54°; C4-C5-C6-C7 -46°; C4-C5-N9-O10 -88°", "energy_above_the_lowest_kcal_per_mol": 0.00}
{"conformer": "2", "shape": "C2-C3-C4-C5 63°; C3-C4-C5-C6 -175°; C4-C5-C6-C7 63°; C4-C5-N9-O10 -112°", "energy_above_the_lowest_kcal_per_mol": 0.09}
{"conformer": "3", "shape": "C2-C3-C4-C5 -78°; C3-C4-C5-C6 60°; C4-C5-C6-C7 63°; C4-C5-N9-O10 127°", "energy_above_the_lowest_kcal_per_mol": 0.25}
{"conformer": "4", "shape": "C2-C3-C4-C5 180°; C3-C4-C5-C6 -176°; C4-C5-C6-C7 64°; C4-C5-N9-O10 -114°", "energy_above_the_lowest_kcal_per_mol": 0.53}
{"conformer": "5", "shape": "C2-C3-C4-C5 63°; C3-C4-C5-C6 -174°; C4-C5-C6-C7 178°; C4-C5-N9-O10 -111°", "energy_above_the_lowest_kcal_per_mol": 0.65}

18
C#CCC[C@H](CC#N)N=O conformer 1, 0.00 kcal/mol
C 1.95 -1.64 -1.70
C 1.51 -0.56 -1.42
C 0.95 0.74 -1.04
C 0.62 0.83 0.45
C -0.29 -0.31 0.93
C -1.58 -0.46 0.13
C -2.26 0.81 -0.10
N -2.75 1.83 -0.31
N -0.66 0.02 2.34
O 0.13 -0.40 3.15
H 2.35 -2.59 -1.97
H 1.66 1.52 -1.29
H 0.05 0.93 -1.63
H 1.54 0.79 1.04
H 0.13 1.78 0.65
H 0.26 -1.25 0.94
H -1.35 -0.92 -0.83
H -2.26 -1.13 0.66

18
C#CCC[C@H](CC#N)N=O conformer 2, 0.09 kcal/mol
C -2.20 2.26 0.10
C -1.26 1.86 -0.54
C -0.10 1.35 -1.27
C 0.76 0.42 -0.42
C 0.02 -0.84 0.02
C 0.85 -1.70 0.97
C 1.14 -1.00 2.21
N 1.36 -0.41 3.18
N -0.17 -1.68 -1.21
O -1.32 -1.77 -1.56
H -3.03 2.62 0.65
H -0.44 0.84 -2.17
H 0.51 2.19 -1.60
H 1.65 0.12 -0.98
H 1.09 0.94 0.48
H -0.96 -0.60 0.44
H 0.32 -2.62 1.21
H 1.79 -1.98 0.49

18
C#CCC[C@H](CC#N)N=O conformer 3, 0.25 kcal/mol
C -0.34 -1.51 -2.34
C 0.38 -1.33 -1.39
C 1.22 -1.14 -0.21
C 0.43 -0.70 1.04
C 0.05 0.78 1.07
C -0.83 1.27 -0.08
C -2.12 0.59 -0.07
N -3.13 0.04 -0.03
N 1.33 1.54 1.19
O 1.48 2.40 0.35
H -0.99 -1.67 -3.17
H 1.72 -2.08 0.01
H 2.01 -0.42 -0.43
H -0.47 -1.30 1.13
H 1.05 -0.89 1.92
H -0.45 0.97 2.02
H -0.99 2.35 0.03
H -0.35 1.11 -1.04

18
C#CCC[C@H](CC#N)N=O conformer 4, 0.53 kcal/mol
C -1.84 2.51 -2.24
C -1.32 2.06 -1.24
C -0.70 1.48 -0.06
C -0.22 0.05 -0.33
C 0.44 -0.58 0.89
C 1.02 -1.96 0.59
C 2.09 -1.89 -0.39
N 2.94 -1.79 -1.18
N -0.63 -0.80 1.90
O -0.50 -0.14 2.90
H -2.30 2.91 -3.11
H -1.41 1.49 0.76
H 0.15 2.10 0.25
H 0.50 0.06 -1.15
H -1.06 -0.57 -0.64
H 1.20 0.08 1.32
H 1.41 -2.41 1.50
H 0.23 -2.61 0.21

### C=C[C@]1([C@H](O)C2OCCCO2)C[C@](C)(CN)C[C@H]1N

{"conformer": "1", "shape": "C1-C2-C3-C4 81°; C2-C3-C4-O5 -175°; C3-C4-O5-H24 -37°; C3-C4-C6-O7 -169°; C12-C13-C15-N16 67°; C4 on C6 equatorial; hydrogen bond O5-H···N19 1.91 Å; hydrogen bond N19-H···O11 2.21 Å", "energy_above_the_lowest_kcal_per_mol": 0.00}
{"conformer": "2", "shape": "C1-C2-C3-C4 -117°; C2-C3-C4-O5 -61°; C3-C4-O5-H24 -170°; C3-C4-C6-O7 -179°; C12-C13-C15-N16 -174°; C4 on C6 equatorial; hydrogen bond O5-H···O7 2.17 Å", "energy_above_the_lowest_kcal_per_mol": 1.04}
{"conformer": "3", "shape": "C1-C2-C3-C4 -116°; C2-C3-C4-O5 -170°; C3-C4-O5-H24 -172°; C3-C4-C6-O7 -178°; C12-C13-C15-N16 -175°; C4 on C6 equatorial; hydrogen bond O5-H···O7 2.17 Å; hydrogen bond N19-H···O11 2.26 Å", "energy_above_the_lowest_kcal_per_mol": 1.36}
{"conformer": "4", "shape": "C1-C2-C3-C4 -106°; C2-C3-C4-O5 -55°; C3-C4-O5-H24 -167°; C3-C4-C6-O7 -79°; C12-C13-C15-N16 -176°; C4 on C6 equatorial; hydrogen bond O5-H···O11 2.00 Å; hydrogen bond N19-H···O7 2.07 Å", "energy_above_the_lowest_kcal_per_mol": 1.70}
{"conformer": "5", "shape": "C1-C2-C3-C4 -95°; C2-C3-C4-O5 73°; C3-C4-O5-H24 -54°; C3-C4-C6-O7 -47°; C12-C13-C15-N16 -176°; C4 on C6 equatorial", "energy_above_the_lowest_kcal_per_mol": 1.82}

### C=C[C@]1([C@H](O)C2OCCCO2)C[C@](C)(CN)C[C@@H]1N

{"conformer": "1", "shape": "C1-C2-C3-C4 71°; C2-C3-C4-O5 176°; C3-C4-O5-H24 -172°; C3-C4-C6-O7 69°; C12-C13-C15-N16 -59°; C4 on C6 equatorial; hydrogen bond O5-H···O11 2.27 Å; hydrogen bond N19-H···O7 2.08 Å", "energy_above_the_lowest_kcal_per_mol": 0.00}
{"conformer": "2", "shape": "C1-C2-C3-C4 -32°; C2-C3-C4-O5 71°; C3-C4-O5-H24 -172°; C3-C4-C6-O7 175°; C12-C13-C15-N16 -59°; C4 on C6 equatorial; hydrogen bond O5-H···O7 2.09 Å; hydrogen bond N19-H···O5 2.20 Å", "energy_above_the_lowest_kcal_per_mol": 0.92}
{"conformer": "3", "shape": "C1-C2-C3-C4 129°; C2-C3-C4-O5 64°; C3-C4-O5-H24 -153°; C3-C4-C6-O7 165°; C12-C13-C15-N16 -176°; C4 on C6 axial; hydrogen bond O5-H···O7 2.04 Å; hydrogen bond N19-H···O5 2.25 Å", "energy_above_the_lowest_kcal_per_mol": 1.64}
{"conformer": "4", "shape": "C1-C2-C3-C4 -10°; C2-C3-C4-O5 -72°; C3-C4-O5-H24 45°; C3-C4-C6-O7 -81°; C12-C13-C15-N16 -60°; C4 on C6 equatorial", "energy_above_the_lowest_kcal_per_mol": 1.64}
{"conformer": "5", "shape": "C1-C2-C3-C4 21°; C2-C3-C4-O5 -77°; C3-C4-O5-H24 -166°; C3-C4-C6-O7 161°; C12-C13-C15-N16 -175°; C4 on C6 equatorial; hydrogen bond O5-H···O7 2.02 Å", "energy_above_the_lowest_kcal_per_mol": 1.69}